Deprotonation enthalpies of NCCOC(=O)CS (calculated, gas phase, 298.15 K, machine-learned potential, ±1.9 kJ/mol):

ion formed: atom; deprotonation enthalpy (kJ/mol)
NCCOC(=O)C[S-]: S; 1424
NCCOC(=O)[CH-]S: C; 1492
[NH-]CCOC(=O)CS: N; 1618